Relaxed molecules, calculated positions (Å). Atoms in no particular order

13
C4H6O3
H -2.711 0.786 1.148
C -0.334 0.593 0.163
H 1.797 0.986 0.408
O 1.484 -1.068 -0.004
O -2.318 0.016 1.569
H -0.805 -1.284 1.220
H 0.785 -0.733 -1.978
O -1.274 -0.236 -0.554
H 2.539 -0.246 -1.659
H -0.598 1.646 0.185
C 1.541 -0.410 -1.275
C -1.210 -0.352 0.852
C 1.107 0.303 -0.074

Bonds of each atom but hydrogen, with their lengths:
C2: O8 1.444, H10 1.086, C12 1.461, C13 1.489
O4: C11 1.432, C13 1.424
O5: H1 0.962, C12 1.370
O8: C2 1.444, C12 1.412
C11: O4 1.432, H7 1.082, H9 1.082, C13 1.463
C12: C2 1.461, O5 1.370, H6 1.081, O8 1.412
C13: C2 1.489, H3 1.084, O4 1.424, C11 1.463

SMILES: O[C@H]1O[C@@H]1[C@@H]1CO1

Atoms in the order of the SMILES: O5, C12, O8, C2, C13, C11, O4

17
C5H9NOS
H 2.864 -1.592 0.498
H 0.521 -1.672 1.019
C -0.607 -0.117 0.101
H -2.926 -0.081 -1.707
H 3.768 0.019 0.553
S -0.838 -1.181 -1.263
H -2.177 -0.816 -3.149
H -0.031 -0.392 2.113
H -1.568 0.733 -2.510
O -0.908 1.705 1.323
N -1.252 0.987 0.151
H -1.475 2.476 1.250
C 0.387 -0.595 1.126
C -1.998 -0.230 -2.251
H 1.695 1.176 1.120
C 2.838 -0.522 0.657
C 1.706 0.104 0.971

Bonds of each atom but hydrogen, with their lengths:
C3: S6 1.745, N11 1.280, C13 1.506
S6: C3 1.745, C14 1.796
O10: N11 1.417, H12 0.960
N11: C3 1.280, O10 1.417
C13: H2 1.091, C3 1.506, H8 1.091, C17 1.501
C14: H4 1.086, S6 1.796, H7 1.087, H9 1.086
C16: H1 1.082, H5 1.081, C17 1.331
C17: C13 1.501, H15 1.082, C16 1.331

Double bonds: C3=N11, C16=C17

SMILES: C=CC/C(=N\O)SC

Atoms in the order of the SMILES: C16, C17, C13, C3, N11, O10, S6, C14

34
C16H16O2
H -0.228 0.809 -0.880
C -0.128 4.737 0.639
O -2.265 4.908 1.800
C -1.516 5.367 0.691
C -0.367 -1.120 -0.007
C 0.441 -4.708 -2.986
H -1.434 6.446 0.809
H 2.328 -5.731 -2.877
H -0.560 2.922 -0.535
H 1.942 -2.231 -0.426
H 0.395 4.958 1.570
H -0.228 -1.845 3.285
C -0.369 -1.894 1.152
C -0.320 -3.641 -2.530
C 1.739 -4.898 -2.522
H 0.430 5.194 -0.181
C -0.106 0.901 1.284
C -0.091 0.124 2.444
H -2.048 5.169 -0.245
C 0.019 2.359 1.402
H 0.015 -5.395 -3.703
C -0.237 0.256 0.049
C 2.271 -4.006 -1.600
C 0.225 -2.756 -1.607
O -0.562 -1.688 -1.246
H 0.330 2.722 2.378
C 1.523 -2.928 -1.138
H -2.242 3.947 1.786
H 3.281 -4.141 -1.236
C -0.221 3.257 0.440
C -0.227 -1.259 2.376
H 0.017 0.609 3.405
H -1.331 -3.477 -2.877
H -0.475 -2.967 1.082

Bonds of each atom but hydrogen, with their lengths:
C2: C4 1.525, H11 1.090, H16 1.092, C30 1.496
O3: C4 1.415, H28 0.961
C4: C2 1.525, O3 1.415, H7 1.089, H19 1.095
C5: C13 1.394, C22 1.383, O25 1.377
C6: C14 1.388, C15 1.391, H21 1.081
C13: C5 1.394, C31 1.386, H34 1.080
C14: C6 1.388, C24 1.390, H33 1.081
C15: C6 1.391, H8 1.080, C23 1.389
C17: C18 1.396, C20 1.468, C22 1.399
C18: C17 1.396, C31 1.391, H32 1.082
C20: C17 1.468, H26 1.087, C30 1.338
C22: H1 1.081, C5 1.383, C17 1.399
C23: C15 1.389, C27 1.391, H29 1.082
C24: C14 1.390, O25 1.375, C27 1.391
O25: C5 1.377, C24 1.375
C27: H10 1.081, C23 1.391, C24 1.391
C30: C2 1.496, H9 1.085, C20 1.338
C31: H12 1.082, C13 1.386, C18 1.391

Double bond: C20=C30
Aromatic bonds: C5:C13, C5:C22, C6:C14, C6:C15, C13:C31, C14:C24, C15:C23, C17:C18, C17:C22, C18:C31, C23:C27, C24:C27

SMILES: OCC/C=C/c1cccc(Oc2ccccc2)c1

Atoms in the order of the SMILES: O3, C4, C2, C30, C20, C17, C18, C31, C13, C5, O25, C24, C14, C6, C15, C23, C27, C22

14
C4H6O3S
H -0.728 0.272 1.220
C 0.642 2.056 -0.285
H -1.730 0.702 -0.150
H -0.793 -3.152 0.413
S 1.208 -0.249 -1.645
O -0.012 2.672 0.514
C 0.325 0.600 -0.591
H 0.610 -2.073 0.516
C -0.465 -2.155 0.690
H 2.029 1.892 -1.520
C -0.881 0.084 0.150
O 1.664 2.588 -0.946
O -1.197 -1.247 -0.112
H -0.673 -1.985 1.749

Bonds of each atom but hydrogen, with their lengths:
C2: O6 1.202, C7 1.521, O12 1.328
S5: C7 1.616
O6: C2 1.202
C7: C2 1.521, S5 1.616, C11 1.507
C9: H4 1.086, H8 1.092, O13 1.415, H14 1.093
C11: H1 1.097, H3 1.092, C7 1.507, O13 1.393
O12: C2 1.328, H10 0.973
O13: C9 1.415, C11 1.393

Double bonds: C2=O6, S5=C7

SMILES: COCC(=S)C(=O)O

Atoms in the order of the SMILES: C9, O13, C11, C7, S5, C2, O6, O12